Calculated electron affinities of radicals (isolated molecules, 298.15 K, ±0.4 kcal/mol)

| radical | anion | electron affinity (kcal/mol) |
| --- | --- | --- |
| C#CCC(C)C[O] | C#CCC(C)C[O-] | 48.3 |
| C#CC(C)C[O] | C#CC(C)C[O-] | 49.0 |
| [C]#CC(C)CO | [C-]#CC(C)CO | 75.1 |
| [C]#CCC(C)CO | [C-]#CCC(C)CO | 75.9 |